Geometry (calculated, gas phase, Å, at the energy minimum)

27
C14H12S
C -0.330 0.795 -2.168
H -0.004 -1.802 -6.321
H -0.153 -3.434 -4.268
C -0.246 -1.644 -2.974
S -0.128 0.114 -4.822
C -0.155 -2.357 -4.197
H -2.434 1.799 3.125
H -0.358 -2.113 -2.009
C -1.421 1.425 3.180
H -0.777 1.717 -2.521
H 1.723 -1.296 1.341
C -0.082 -1.531 -5.282
H -1.085 2.167 5.167
C -0.666 1.628 4.330
H 1.216 1.258 5.296
C 0.828 -0.334 -0.274
H -0.113 1.618 -0.268
C 0.626 1.116 4.402
C -0.886 0.730 2.102
C 1.026 -0.520 1.047
C 0.419 0.228 2.153
H 2.160 0.015 3.389
C -0.235 -0.278 -3.144
C 0.079 0.748 -0.882
H -1.493 0.547 1.227
H 1.332 -1.011 -0.954
C 1.157 0.416 3.328

Structure: C(/C=C\c1cccs1)=C/c1ccccc1

27
C14H12S
H -1.875 -0.331 -0.015
H -2.870 2.948 -3.573
C -2.641 2.225 -2.802
C -2.059 0.383 -0.805
C -1.700 1.723 -0.623
H -3.460 0.563 -3.889
S 1.912 -2.408 0.060
C 3.637 -3.293 1.727
C 3.139 -2.084 2.278
C -1.037 2.207 0.596
C -2.685 -0.031 -1.975
H -1.768 3.682 -1.494
H 3.246 -4.441 -0.109
H 4.386 -3.912 2.197
C -2.020 2.639 -1.631
C -2.971 0.886 -2.981
H 0.341 -0.118 0.013
C 3.060 -3.592 0.526
C -0.071 1.586 1.302
C 2.191 -1.479 1.488
C 1.490 -0.245 1.769
H -2.960 -1.070 -2.096
H 3.460 -1.667 3.221
H 1.734 0.220 2.719
C 0.580 0.341 0.965
H 0.292 2.082 2.196
H -1.351 3.187 0.937

Structure: C(=C/c1ccccc1)/C=C/c1cccs1

20
C8H12
H 1.079 -0.215 -3.697
C -0.664 0.654 2.331
H 1.841 2.096 -2.941
H -0.960 0.743 3.373
H 0.519 -1.664 -1.935
H -1.159 -1.567 3.807
H 0.561 2.125 -1.731
C -0.587 -0.788 1.923
H 0.072 0.844 -0.158
H -0.811 -2.813 2.485
H 0.301 1.146 2.204
C -0.198 -1.111 0.557
C 0.109 -0.211 -0.397
C 0.843 1.727 -2.702
C -0.868 -1.776 2.788
C 0.492 -0.597 -1.741
H -1.387 1.193 1.719
H -0.158 -2.167 0.309
H 0.164 2.145 -3.447
C 0.812 0.233 -2.747

Structure: C=C(C)/C=C/C=C\C

18
C8H9N
H 1.605 -2.760 -0.852
C -0.052 2.040 -1.420
H -0.099 -1.976 1.579
C -0.463 0.448 0.522
H 1.033 1.933 -1.387
H -0.931 0.286 1.488
H -0.426 1.342 -2.169
C -0.659 1.760 -0.077
H -1.547 3.666 0.167
H 0.725 -0.431 -0.989
C 0.391 -1.839 0.623
N 1.332 -5.138 1.293
C 1.223 -4.112 0.764
C 0.244 -0.560 -0.027
H -0.287 3.050 -1.744
C -1.378 2.683 0.582
H -1.811 2.465 1.548
C 1.099 -2.858 0.098

Structure: C=C(C)/C=C/C=C/C#N

18
C8H9N
H 0.571 1.821 -0.499
H 0.171 -1.051 0.500
H -2.215 -0.686 0.374
N 1.659 -3.231 1.986
H -3.076 -0.368 -1.135
C -1.311 0.812 -0.869
H -1.576 -1.301 -1.142
C 0.042 0.887 -0.339
H 2.513 0.985 0.643
H 3.706 -0.748 1.831
C 0.670 -0.106 0.323
C -2.091 -0.456 -0.684
C 2.128 -2.194 1.762
H -1.253 2.783 -1.631
C 2.017 0.039 0.819
H -2.827 1.854 -1.915
C -1.826 1.875 -1.508
C 2.698 -0.916 1.484

Structure: C=C(C)/C=C/C=C\C#N

20
C8H10O2
C -3.428 -0.834 -0.613
H -1.681 0.299 0.951
O 4.367 1.486 1.543
C 2.279 0.771 0.788
H -0.801 -2.179 -1.856
H 0.611 -0.442 -0.943
C -1.218 -0.132 0.069
C -1.530 -1.409 -2.110
H 0.466 1.070 1.774
H -4.119 -1.316 -1.289
C -2.111 -0.792 -0.872
O 2.597 1.969 2.832
H -2.311 -1.862 -2.716
H 2.825 0.373 -0.055
H 4.792 1.955 2.272
C 0.118 -0.022 -0.075
H -3.833 -0.385 0.284
H -1.016 -0.660 -2.714
C 0.947 0.645 0.899
C 3.047 1.467 1.832

Structure: C=C(C)/C=C/C=C/C(=O)O